**Bond strengths of NN1CCC(CO)C1 (calculated, isolated molecules, 298.15 K, machine-learned potential, ±0.02 eV)**

bond: radicals formed; bond dissociation enthalpy (eV)
N-N: [NH2] + OCC1CC[N]C1; 2.732
C-C: NN1C[CH]CC1 + [CH2]O; 3.759
C-O: [CH2]C1CCN(N)C1 + [OH]; 4.196
N-H: [NH]N1CCC(CO)C1 + [H]; 3.580
C-H: NN1[CH]CC(CO)C1 + [H]; 4.080
C-H: NN1C[CH]C(CO)C1 + [H]; 4.271
C-H: NN1CC[C](CO)C1 + [H]; 4.297
C-H: NN1CCC([CH]O)C1 + [H]; 4.060
O-H: NN1CCC(C[O])C1 + [H]; 4.611
C-H: NN1[CH]C(CO)CC1 + [H]; 4.022